Distorted molecules: computed positions (Å), relaxed positions (Å), forces (kcal/mol/Å, ±0.2) and work on the way back, half of force times distance (kcal/mol); atoms in the order of the SMILES, hydrogens last

FCC=C=Cc1cccs1:

| atom | x (Å) | y (Å) | z (Å) | x0 (Å) | y0 (Å) | z0 (Å) | Fx (kcal/mol/Å) | Fy (kcal/mol/Å) | Fz (kcal/mol/Å) | work (kcal/mol) |
| --- | --- | --- | --- | --- | --- | --- | --- | --- | --- | --- |
| F1 | -2.347 | -3.802 | 1.003 | -2.385 | -3.779 | 1.088 | -9.5 | 21.6 | 25.1 | 1.5 |
| C2 | -2.201 | -2.373 | 1.124 | -2.166 | -2.407 | 1.082 | 15.1 | -44.7 | -76.8 | 2.6 |
| C3 | -1.646 | -2.084 | -0.323 | -1.598 | -1.991 | -0.237 | 78.3 | 74.2 | 109.7 | 10.0 |
| C4 | -0.480 | -1.368 | -0.289 | -0.437 | -1.402 | -0.348 | -63.3 | -63.6 | -24.9 | 0.5 |
| C5 | 0.710 | -0.883 | -0.401 | 0.718 | -0.782 | -0.438 | 50.8 | 75.0 | -6.7 | 4.1 |
| C6 | 0.963 | 0.634 | -0.380 | 0.897 | 0.661 | -0.365 | -165.8 | -80.0 | 19.1 | 4.5 |
| C7 | 2.012 | 1.307 | -0.550 | 2.080 | 1.345 | -0.480 | 178.5 | 81.8 | -6.4 | 7.4 |
| C8 | 1.889 | 2.789 | -0.447 | 1.919 | 2.752 | -0.366 | -13.7 | -49.4 | 1.0 | 0.7 |
| C9 | 0.603 | 3.123 | -0.236 | 0.618 | 3.109 | -0.164 | 14.8 | -84.9 | -11.3 | 0.3 |
| S10 | -0.469 | 1.747 | -0.155 | -0.419 | 1.744 | -0.114 | 32.1 | -11.1 | -4.2 | 0.7 |
| H11 | -3.156 | -1.914 | 1.304 | -3.130 | -1.932 | 1.260 | -9.3 | -1.9 | 2.9 | -0.2 |
| H12 | -1.477 | -2.156 | 1.890 | -1.483 | -2.168 | 1.894 | 4.3 | 0.7 | 3.3 | 0.0 |
| H13 | -2.238 | -2.148 | -1.157 | -2.196 | -2.192 | -1.119 | -29.5 | -9.7 | -41.6 | -1.2 |
| H14 | 1.687 | -1.345 | -0.601 | 1.618 | -1.370 | -0.580 | -19.6 | -16.0 | 5.7 | 0.9 |
| H15 | 3.067 | 0.832 | -0.589 | 3.026 | 0.852 | -0.642 | -44.1 | 17.3 | -4.7 | 1.2 |
| H16 | 2.690 | 3.483 | -0.423 | 2.728 | 3.462 | -0.428 | 14.2 | 7.2 | -4.1 | 0.2 |
| H17 | 0.220 | 4.015 | -0.029 | 0.210 | 4.098 | -0.044 | -33.4 | 83.6 | 14.0 | 3.5 |

Sum of the work: 37.0 kcal/mol. Energy above the relaxed shape: 36.8 kcal/mol

O=[N+]([O-])Nc1ccc([N+](=O)[O-])o1:

| atom | x (Å) | y (Å) | z (Å) | x0 (Å) | y0 (Å) | z0 (Å) | Fx (kcal/mol/Å) | Fy (kcal/mol/Å) | Fz (kcal/mol/Å) | work (kcal/mol) |
| --- | --- | --- | --- | --- | --- | --- | --- | --- | --- | --- |
| O1 | 1.012 | 0.403 | -3.773 | 0.948 | 0.317 | -3.851 | -59.1 | -54.5 | -1.3 | 4.3 |
| N2 | 0.145 | -0.137 | -2.909 | 0.234 | -0.051 | -2.940 | 336.1 | 350.5 | -31.8 | 30.5 |
| O3 | -0.524 | -0.951 | -2.909 | -0.580 | -0.951 | -2.945 | -260.1 | -313.5 | -32.4 | 7.9 |
| N4 | 0.368 | 0.586 | -1.804 | 0.334 | 0.701 | -1.778 | -68.9 | -24.9 | 71.9 | 0.7 |
| C5 | -0.114 | 0.123 | -0.536 | -0.068 | 0.166 | -0.561 | 44.4 | 61.5 | -76.1 | 3.3 |
| C6 | -1.119 | -0.645 | -0.087 | -1.021 | -0.713 | -0.150 | 18.0 | 7.7 | -24.8 | 1.4 |
| C7 | -0.994 | -0.660 | 1.268 | -0.905 | -0.748 | 1.272 | 80.0 | 34.4 | 62.6 | 2.2 |
| C8 | 0.142 | 0.125 | 1.627 | 0.090 | 0.115 | 1.579 | -46.0 | -2.6 | -91.8 | 3.4 |
| N9 | 0.658 | 0.519 | 2.866 | 0.643 | 0.503 | 2.835 | 24.3 | 19.5 | -87.0 | 1.0 |
| O10 | 1.647 | 1.237 | 2.762 | 1.555 | 1.315 | 2.831 | 4.0 | 4.0 | 32.8 | 1.1 |
| O11 | 0.063 | 0.079 | 3.790 | 0.146 | -0.024 | 3.821 | -12.8 | -11.6 | 69.1 | 1.1 |
| O12 | 0.653 | 0.758 | 0.315 | 0.628 | 0.687 | 0.474 | -24.7 | -47.6 | 119.6 | 11.5 |
| H13 | 1.171 | 1.149 | -1.847 | 1.175 | 1.259 | -1.786 | 21.9 | 14.6 | -0.5 | 0.8 |
| H14 | -1.680 | -1.205 | -0.732 | -1.703 | -1.254 | -0.776 | -37.0 | -28.4 | -24.1 | 1.7 |
| H15 | -1.422 | -1.293 | 1.990 | -1.478 | -1.324 | 1.975 | -20.0 | -9.1 | 13.7 | 0.6 |

Sum of the work: 71.5 kcal/mol. Energy above the relaxed shape: 68.2 kcal/mol